# Geometry of CC(=O)OCC=C=CCCO, C8H12O3, computed (isolated molecules, Å, at the energy minimum)

Rotational constants (GHz): 1.669, 0.747, 0.582

23
CC(=O)OCC=C=CCCO C8H12O3
C -0.2899 0.4506 3.0953
C 0.2344 1.3228 1.9978
O -0.0961 2.4566 1.7690
O 1.1496 0.6600 1.2513
C 1.6718 1.4029 0.1264
C 0.6629 1.4750 -0.9859
C 0.4670 0.4536 -1.7837
C 0.2751 -0.6225 -2.5013
C -0.6955 -1.7181 -2.1362
C -1.4014 -1.5152 -0.8071
O -0.5523 -1.6918 0.3133
H -0.9696 1.0225 3.7160
H 0.5369 0.0670 3.6888
H -0.8031 -0.4024 2.6530
H 2.5486 0.8400 -0.1758
H 1.9555 2.3966 0.4619
H 0.0560 2.3669 -1.0691
H 0.8332 -0.7369 -3.4240
H -1.4463 -1.7933 -2.9278
H -0.1639 -2.6718 -2.1141
H -1.8737 -0.5279 -0.7859
H -2.1856 -2.2622 -0.7016
H 0.0862 -0.9725 0.3397